Bond dissociation enthalpy by substituent, computed (gas phase, 298.15 K, ±2 kJ/mol):

| substituent | molecule | product | bond dissociation enthalpy (kJ/mol) |
| --- | --- | --- | --- |
| H | 2-phosphonooxypyridine, O=P(O)(O)Oc1ccccn1 | O=P(O)(O)Oc1ccc[c]n1 + [H] | 460 |
| isopropyl | CC(C)c1cccnc1OP(=O)(O)O | CC(C)c1cc[c]nc1OP(=O)(O)O + [H] | 462 |
| cyclopropyl | O=P(O)(O)Oc1ncccc1C1CC1 | O=P(O)(O)Oc1n[c]ccc1C1CC1 + [H] | 462 |
| bromo | O=P(O)(O)Oc1ncccc1Br | O=P(O)(O)Oc1n[c]ccc1Br + [H] | 462 |
| chloro | O=P(O)(O)Oc1ncccc1Cl | O=P(O)(O)Oc1n[c]ccc1Cl + [H] | 463 |
| fluoro | O=P(O)(O)Oc1ncccc1F | O=P(O)(O)Oc1n[c]ccc1F + [H] | 464 |
| methoxy | COc1cccnc1OP(=O)(O)O | COc1cc[c]nc1OP(=O)(O)O + [H] | 466 |
| amino | Nc1cccnc1OP(=O)(O)O | Nc1cc[c]nc1OP(=O)(O)O + [H] | 466 |

| substituent | molecule | product | bond dissociation enthalpy (kJ/mol) |
| --- | --- | --- | --- |
| fluoro | C#Cc1cccc(OCF)c1 | C#Cc1c[c]ccc1 + [O]CF | 412 |
| methylthio | C#Cc1cccc(OCSC)c1 | C#Cc1c[c]ccc1 + CSC[O] | 417 |
| chloro | C#Cc1cccc(OCCl)c1 | C#Cc1c[c]ccc1 + [O]CCl | 418 |
| bromo | C#Cc1cccc(OCBr)c1 | C#Cc1c[c]ccc1 + [O]CBr | 419 |
| methoxy | C#Cc1cccc(OCOC)c1 | C#Cc1c[c]ccc1 + COC[O] | 421 |
| carbamoyl | C#Cc1cccc(OCC(N)=O)c1 | C#Cc1c[c]ccc1 + NC(=O)C[O] | 422 |
| nitro | C#Cc1cccc(OC[N+](=O)[O-])c1 | C#Cc1c[c]ccc1 + [O]C[N+](=O)[O-] | 422 |
| acetyl | C#Cc1cccc(OCC(C)=O)c1 | C#Cc1c[c]ccc1 + CC(=O)C[O] | 423 |
| amino | C#Cc1cccc(OCN)c1 | C#Cc1c[c]ccc1 + NC[O] | 425 |
| formyl | C#Cc1cccc(OCC=O)c1 | C#Cc1c[c]ccc1 + [O]CC=O | 425 |
| dimethylamino | C#Cc1cccc(OCN(C)C)c1 | C#Cc1c[c]ccc1 + CN(C)C[O] | 425 |
| carboxy | C#Cc1cccc(OCC(=O)O)c1 | C#Cc1c[c]ccc1 + [O]CC(=O)O | 425 |
| trifluoromethyl | C#Cc1cccc(OCC(F)(F)F)c1 | C#Cc1c[c]ccc1 + [O]CC(F)(F)F | 426 |
| tert-butyl | C#Cc1cccc(OCC(C)(C)C)c1 | C#Cc1c[c]ccc1 + CC(C)(C)C[O] | 426 |
| acetamido | C#Cc1cccc(OCNC(C)=O)c1 | C#Cc1c[c]ccc1 + CC(=O)NC[O] | 427 |
| ethynyl | C#CCOc1cccc(C#C)c1 | C#CC[O] + C#Cc1c[c]ccc1 | 428 |
| ethyl | C#Cc1cccc(OCCC)c1 | C#Cc1c[c]ccc1 + CCC[O] | 428 |
| hydroxymethyl | C#Cc1cccc(OCCO)c1 | C#Cc1c[c]ccc1 + [O]CCO | 428 |
| methyl | C#Cc1cccc(OCC)c1 | C#Cc1c[c]ccc1 + CC[O] | 428 |
| methoxycarbonyl | C#Cc1cccc(OCC(=O)OC)c1 | C#Cc1c[c]ccc1 + COC(=O)C[O] | 429 |